Relaxed molecules: computed positions (Å); atoms in the order of the SMILES, hydrogens last

atom x y z
C1 0.873 2.098 -1.861
O2 -0.134 2.903 -1.278
C3 -1.375 2.235 -1.231
C4 -1.336 1.085 -0.271
N5 -1.804 -0.055 -0.574
C6 -1.744 -1.068 0.399
O7 -2.428 -1.062 1.395
C8 -0.779 -2.187 0.077
C9 0.391 -2.109 1.035
O10 1.014 -0.854 0.847
C11 2.069 -0.656 1.761
H12 1.777 2.698 -1.894
H13 1.060 1.194 -1.275
H14 0.595 1.805 -2.879
H15 -2.103 2.968 -0.884
H16 -1.676 1.871 -2.218
H17 -0.859 1.275 0.694
H18 -0.430 -2.108 -0.950
H19 -1.295 -3.137 0.212
H20 0.033 -2.200 2.066
H21 1.102 -2.919 0.841
H22 2.838 -1.425 1.646
H23 2.504 0.317 1.550
H24 1.705 -0.673 2.792

Bonds of each atom but hydrogen, with their lengths:
C1: O2 1.415, H12 1.085, H13 1.093, H14 1.095
O2: C1 1.415, C3 1.410
C3: O2 1.410, C4 1.499, H15 1.090, H16 1.094
C4: C3 1.499, N5 1.269, H17 1.093
N5: C4 1.269, C6 1.406
C6: N5 1.406, O7 1.208, C8 1.512
O7: C6 1.208
C8: C6 1.512, C9 1.514, H18 1.088, H19 1.089
C9: C8 1.514, O10 1.414, H20 1.095, H21 1.095
O10: C9 1.414, C11 1.410
C11: O10 1.410, H22 1.094, H23 1.086, H24 1.094

Double bonds: C4=N5, C6=O7

C4=N5 E: C3 and C6 on opposite sides

SMILES: COC/C=N/C(=O)CCOC


atom x y z
N1 -1.208 0.818 -0.254
C2 0.085 1.436 -0.509
C3 1.130 0.694 0.277
O4 0.723 0.284 1.573
C5 0.978 -0.739 0.563
Si6 -0.451 -1.807 -0.044
H7 -1.504 1.017 0.692
H8 -1.914 1.162 -0.888
H9 0.127 2.499 -0.251
H10 0.315 1.346 -1.572
H11 2.133 1.105 0.235
H12 1.910 -1.263 0.760
H13 -1.656 -1.712 0.793
H14 -0.729 -1.643 -1.482
H15 0.062 -3.195 0.107

Bonds of each atom but hydrogen, with their lengths:
N1: C2 1.456, H7 1.011, H8 1.009
C2: N1 1.456, C3 1.503, H9 1.095, H10 1.091
C3: C2 1.503, O4 1.419, C5 1.469, H11 1.085
O4: C3 1.419, C5 1.460
C5: C3 1.469, O4 1.460, Si6 1.884, H12 1.087
Si6: C5 1.884, H13 1.470, H14 1.474, H15 1.487

SMILES: NC[C@H]1O[C@H]1[SiH3]


atom x y z
C1 1.534 -1.529 -3.005
C2 1.761 -0.218 -3.041
C3 1.776 0.689 -1.846
N4 1.635 -0.037 -0.602
C5 0.615 0.238 0.112
C6 0.406 -0.440 1.384
C7 -0.635 -0.250 2.207
C8 -1.771 0.659 1.987
C9 -3.089 0.330 2.539
O10 -2.267 1.304 3.171
H11 1.537 -2.115 -3.911
H12 1.355 -2.040 -2.070
H13 1.948 0.270 -3.991
H14 2.738 1.210 -1.817
H15 0.999 1.456 -1.966
H16 -0.114 0.988 -0.211
H17 1.179 -1.148 1.654
H18 -0.677 -0.802 3.140
H19 -1.744 1.309 1.122
H20 -3.210 -0.594 3.089
H21 -3.976 0.719 2.054

Bonds of each atom but hydrogen, with their lengths:
C1: C2 1.331, H11 1.079, H12 1.080
C2: C1 1.331, C3 1.500, H13 1.084
C3: C2 1.500, N4 1.447, H14 1.094, H15 1.098
N4: C3 1.447, C5 1.275
C5: N4 1.275, C6 1.456, H16 1.095
C6: C5 1.456, C7 1.341, H17 1.082
C7: C6 1.341, C8 1.471, H18 1.085
C8: C7 1.471, C9 1.466, O10 1.437, H19 1.082
C9: C8 1.466, O10 1.423, H20 1.082, H21 1.083
O10: C8 1.437, C9 1.423

Double bonds: C1=C2, N4=C5, C6=C7

N4=C5 E: C3 and C6 on opposite sides
C6=C7 Z: C5 and C8 on the same side

SMILES: C=CC/N=C/C=C\[C@H]1CO1


atom x y z
C1 0.556 2.046 -0.505
C2 0.946 1.114 0.373
C3 2.045 1.330 1.366
C4 0.293 -0.224 0.412
O5 0.662 -1.058 1.217
C6 -0.832 -0.537 -0.555
C7 -1.352 -1.953 -0.338
C8 -2.428 -2.267 -1.278
N9 -3.276 -2.486 -2.031
H10 1.033 3.016 -0.529
H11 -0.239 1.873 -1.215
H12 2.457 2.331 1.267
H13 2.839 0.598 1.222
H14 1.676 1.193 2.381
H15 -1.635 0.188 -0.423
H16 -0.472 -0.417 -1.577
H17 -1.724 -2.070 0.678
H18 -0.549 -2.677 -0.462

Bonds of each atom but hydrogen, with their lengths:
C1: C2 1.339, H10 1.081, H11 1.080
C2: C1 1.339, C3 1.497, C4 1.489
C3: C2 1.497, H12 1.087, H13 1.089, H14 1.089
C4: C2 1.489, O5 1.216, C6 1.516
O5: C4 1.216
C6: C4 1.516, C7 1.524, H15 1.090, H16 1.090
C7: C6 1.524, C8 1.463, H17 1.088, H18 1.088
C8: C7 1.463, N9 1.155
N9: C8 1.155

Double bonds: C1=C2, C4=O5
Triple bond: C8#N9

SMILES: C=C(C)C(=O)CCC#N


atom x y z
C1 1.094 -1.448 0.723
C2 -0.032 -0.428 0.558
C3 -1.343 -1.037 1.057
C4 0.266 0.833 1.367
C5 -0.199 -0.143 -0.937
N6 -1.104 0.959 -1.287
C7 -0.155 1.783 -1.825
O8 -0.174 2.907 -2.244
C9 0.894 0.657 -1.703
F10 2.057 0.957 -1.054
H11 1.185 -1.735 1.770
H12 2.048 -1.040 0.396
H13 0.888 -2.352 0.146
H14 -1.587 -1.951 0.513
H15 -1.263 -1.284 2.115
H16 -2.172 -0.337 0.944
H17 1.207 1.291 1.076
H18 0.328 0.573 2.424
H19 -0.527 1.571 1.250
H20 -0.460 -1.076 -1.442
H21 -2.097 1.080 -1.178
H22 1.142 0.221 -2.668

Bonds of each atom but hydrogen, with their lengths:
C1: C2 1.528, H11 1.089, H12 1.088, H13 1.092
C2: C1 1.528, C3 1.529, C4 1.528, C5 1.531
C3: C2 1.529, H14 1.091, H15 1.089, H16 1.091
C4: C2 1.528, H17 1.086, H18 1.090, H19 1.090
C5: C2 1.531, N6 1.468, C9 1.556, H20 1.093
N6: C5 1.468, C7 1.367, H21 1.006
C7: N6 1.367, O8 1.200, C9 1.544
O8: C7 1.200
C9: C5 1.556, C7 1.544, F10 1.365, H22 1.088
F10: C9 1.365

Double bond: C7=O8

SMILES: CC(C)(C)[C@H]1NC(=O)[C@H]1F


atom x y z
N1 3.173 1.407 -4.263
C2 2.667 1.002 -3.303
C3 2.041 0.502 -2.114
C4 1.156 -0.577 -2.192
C5 0.556 -1.058 -1.040
C6 0.830 -0.476 0.200
C7 0.158 -1.007 1.444
C8 -1.335 -0.795 1.346
O9 -2.051 -1.702 0.892
C10 -1.873 0.481 1.742
C11 -3.212 0.681 1.604
O12 -4.050 -0.204 1.140
Br13 -4.007 2.307 2.088
C14 1.711 0.601 0.266
C15 2.319 1.092 -0.881
H16 0.946 -1.027 -3.151
H17 -0.135 -1.888 -1.096
H18 0.332 -2.077 1.542
H19 0.551 -0.499 2.323
H20 -1.239 1.259 2.129
H21 -3.474 -1.007 0.929
H22 1.928 1.058 1.222
H23 3.005 1.924 -0.828

Bonds of each atom but hydrogen, with their lengths:
N1: C2 1.158
C2: N1 1.158, C3 1.434
C3: C2 1.434, C4 1.398, C15 1.395
C4: C3 1.398, C5 1.385, H16 1.080
C5: C4 1.385, C6 1.397, H17 1.081
C6: C5 1.397, C7 1.510, C14 1.393
C7: C6 1.510, C8 1.511, H18 1.088, H19 1.089
C8: C7 1.511, O9 1.242, C10 1.440
O9: C8 1.242
C10: C8 1.440, C11 1.361, H20 1.076
C11: C10 1.361, O12 1.304, Br13 1.874
O12: C11 1.304, H21 1.010
Br13: C11 1.874
C14: C6 1.393, C15 1.388, H22 1.082
C15: C3 1.395, C14 1.388, H23 1.080

Double bonds: C8=O9, C10=C11
Triple bond: N1#C2
Aromatic bonds: C3:C4, C3:C15, C4:C5, C5:C6, C6:C14, C14:C15

C10=C11 E: C8 and Br13 on opposite sides

SMILES: N#Cc1ccc(CC(=O)/C=C(\O)Br)cc1


atom x y z
C1 -1.249 -1.926 -2.107
S2 0.245 -1.036 -2.378
O3 1.320 -1.691 -1.689
O4 0.376 -0.720 -3.771
C5 -0.094 0.558 -1.524
O6 -1.218 0.827 -1.214
C7 1.131 1.425 -1.369
C8 0.982 2.411 -0.217
O9 0.603 3.539 -0.414
C10 1.325 1.894 1.168
C11 0.464 0.711 1.533
C12 0.906 -0.592 1.320
C13 0.068 -1.674 1.578
C14 -1.219 -1.458 2.056
C15 -1.664 -0.156 2.278
C16 -0.829 0.919 2.016
H17 -1.387 -2.051 -1.036
H18 -1.102 -2.886 -2.598
H19 -2.074 -1.381 -2.552
H20 1.239 1.988 -2.297
H21 2.001 0.779 -1.244
H22 1.189 2.718 1.866
H23 2.377 1.602 1.170
H24 1.903 -0.770 0.940
H25 0.424 -2.679 1.402
H26 -1.869 -2.296 2.262
H27 -2.664 0.017 2.650
H28 -1.183 1.931 2.170

Bonds of each atom but hydrogen, with their lengths:
C1: S2 1.760, H17 1.087, H18 1.088, H19 1.084
S2: C1 1.760, O3 1.435, O4 1.434, C5 1.840
O3: S2 1.435
O4: S2 1.434
C5: S2 1.840, O6 1.197, C7 1.509
O6: C5 1.197
C7: C5 1.509, C8 1.524, H20 1.091, H21 1.091
C8: C7 1.524, O9 1.206, C10 1.518
O9: C8 1.206
C10: C8 1.518, C11 1.508, H22 1.088, H23 1.092
C11: C10 1.508, C12 1.392, C16 1.396
C12: C11 1.392, C13 1.393, H24 1.082
C13: C12 1.393, C14 1.390, H25 1.081
C14: C13 1.390, C15 1.394, H26 1.080
C15: C14 1.394, C16 1.386, H27 1.081
C16: C11 1.396, C15 1.386, H28 1.083

Double bonds: S2=O3, S2=O4, C5=O6, C8=O9
Aromatic bonds: C11:C12, C11:C16, C12:C13, C13:C14, C14:C15, C15:C16

SMILES: CS(=O)(=O)C(=O)CC(=O)Cc1ccccc1


atom x y z
C1 -3.049 1.617 -1.857
C2 -1.707 1.871 -1.231
O3 -1.578 2.503 -0.206
C4 -0.500 1.310 -1.960
C5 0.592 0.908 -0.991
C6 0.166 -0.263 -0.136
O7 -0.932 -0.771 -0.266
C8 1.157 -0.748 0.854
C9 0.875 -1.784 1.644
C10 1.796 -2.348 2.665
O11 3.016 -1.632 2.664
H12 -3.030 1.877 -2.915
H13 -3.260 0.550 -1.785
H14 -3.818 2.184 -1.343
H15 -0.804 0.466 -2.576
H16 -0.141 2.094 -2.631
H17 0.837 1.736 -0.323
H18 1.515 0.637 -1.509
H19 2.111 -0.242 0.923
H20 -0.093 -2.262 1.546
H21 1.961 -3.408 2.443
H22 1.309 -2.295 3.645
H23 3.580 -1.998 3.346

Bonds of each atom but hydrogen, with their lengths:
C1: C2 1.502, H12 1.090, H13 1.090, H14 1.085
C2: C1 1.502, O3 1.211, C4 1.518
O3: C2 1.211
C4: C2 1.518, C5 1.514, H15 1.088, H16 1.093
C5: C4 1.514, C6 1.511, H17 1.092, H18 1.093
C6: C5 1.511, O7 1.217, C8 1.482
O7: C6 1.217
C8: C6 1.482, C9 1.333, H19 1.082
C9: C8 1.333, C10 1.486, H20 1.084
C10: C9 1.486, O11 1.415, H21 1.095, H22 1.096
O11: C10 1.415, H23 0.958

Double bonds: C2=O3, C6=O7, C8=C9

C8=C9 E: C6 and C10 on opposite sides

SMILES: CC(=O)CCC(=O)/C=C/CO